Calculated conformers (isolated molecules, atoms numbered as in the SMILES, hydrogens last, ±0.4 kJ/mol):

CN(C)[C@H]1CC[C@H](NC[C@@H]2CC[C@H](NO)C2)[C@H]1B(O)O:

conformer	shape	relative energy (kJ/mol)
1	C1-N2-C4-C5 69°; C6-C7-N8-C9 68°; C7-N8-C9-C10 162°; N8-C9-C10-C11 58°; C12-C13-N14-O15 171°; hydrogen bond O15-H···O19 1.91 Å; hydrogen bond O19-H···N8 1.92 Å; hydrogen bond O20-H···N2 1.97 Å	0.0
2	C1-N2-C4-C5 54°; C6-C7-N8-C9 -53°; C7-N8-C9-C10 -158°; N8-C9-C10-C11 60°; C12-C13-N14-O15 74°; hydrogen bond O20-H···N2 1.81 Å	35.4
3	C1-N2-C4-C5 54°; C6-C7-N8-C9 165°; C7-N8-C9-C10 179°; N8-C9-C10-C11 58°; C12-C13-N14-O15 171°; hydrogen bond O19-H···N2 1.84 Å	36.1
4	C1-N2-C4-C5 177°; C6-C7-N8-C9 176°; C7-N8-C9-C10 -53°; N8-C9-C10-C11 -57°; C12-C13-N14-O15 168°	58.6
5	C1-N2-C4-C5 49°; C6-C7-N8-C9 57°; C7-N8-C9-C10 71°; N8-C9-C10-C11 174°; C12-C13-N14-O15 -54°	61.0

CN(C)[C@H]1CC[C@H](NS(=O)(=O)c2nnc(O)n2CO)[C@H](CO)[C@H]1S:

conformer	shape	relative energy (kJ/mol)
1	C1-N2-C4-C5 95°; C6-C7-N8-S9 98°; C7-N8-S9-O10 -50°; N8-S9-C12-N13 -87°; N14-C15-O16-H38 -2°; N2 on C4 axial; N8 on C7 axial; C21 on C20 equatorial; S24 on C23 equatorial; hydrogen bond N8-H···O22 2.02 Å; hydrogen bond O19-H···O11 2.02 Å	0.0
2	C1-N2-C4-C5 56°; C6-C7-N8-S9 139°; C7-N8-S9-O10 177°; N8-S9-C12-N13 2°; N14-C15-O16-H38 0°; N2 on C4 equatorial; N8 on C7 equatorial; C21 on C20 axial; S24 on C23 axial; hydrogen bond O19-H···O10 2.11 Å	2.0
3	C1-N2-C4-C5 58°; C6-C7-N8-S9 135°; C7-N8-S9-O10 -37°; N8-S9-C12-N13 -86°; N14-C15-O16-H38 3°; N2 on C4 equatorial; N8 on C7 equatorial; C21 on C20 axial; S24 on C23 axial; hydrogen bond O19-H···O11 2.00 Å; hydrogen bond O22-H···O19 2.11 Å	13.0
4	C1-N2-C4-C5 171°; C6-C7-N8-S9 128°; C7-N8-S9-O10 -162°; N8-S9-C12-N13 -62°; N14-C15-O16-H38 -2°; hydrogen bond O19-H···O11 2.07 Å	28.2
5	C1-N2-C4-C5 -46°; C6-C7-N8-S9 81°; C7-N8-S9-O10 -45°; N8-S9-C12-N13 8°; N14-C15-O16-H38 -1°; hydrogen bond O22-H···N13 1.95 Å	36.0

CN(C)[C@H]1CC[C@H](NS(=O)(=O)c2nnc(O)n2CO)[C@H](CO)[C@@H]1S:

conformer	shape	relative energy (kJ/mol)
1	C1-N2-C4-C5 -57°; C6-C7-N8-S9 130°; C7-N8-S9-O10 169°; N8-S9-C12-N13 -89°; N14-C15-O16-H38 -1°; N2 on C4 equatorial; N8 on C7 equatorial; C21 on C20 axial; S24 on C23 equatorial; hydrogen bond N8-H···O22 1.96 Å; hydrogen bond O19-H···O10 2.02 Å	0.0
2	C1-N2-C4-C5 51°; C6-C7-N8-S9 94°; C7-N8-S9-O10 -177°; N8-S9-C12-N13 44°; N14-C15-O16-H38 3°; N2 on C4 axial; N8 on C7 axial; C21 on C20 equatorial; S24 on C23 axial; hydrogen bond O19-H···O11 2.12 Å	12.5
3	C1-N2-C4-C5 68°; C6-C7-N8-S9 156°; C7-N8-S9-O10 -165°; N8-S9-C12-N13 -110°; N14-C15-O16-H38 2°; N2 on C4 equatorial; N8 on C7 equatorial; C21 on C20 axial; S24 on C23 equatorial; hydrogen bond O19-H···O10 2.06 Å	14.2

CN(C)[C@H]1CC[C@H](NS(=O)(=O)c2nnc(O)n2CO)[C@@H](CO)[C@@H]1S:

conformer	shape	relative energy (kJ/mol)
1	C1-N2-C4-C5 143°; C6-C7-N8-S9 122°; C7-N8-S9-O10 63°; N8-S9-C12-N13 -62°; N14-C15-O16-H38 -1°; N2 on C4 equatorial; N8 on C7 equatorial; C21 on C20 equatorial; S24 on C23 equatorial; hydrogen bond O19-H···O22 1.90 Å	0.0
2	C1-N2-C4-C5 45°; C6-C7-N8-S9 91°; C7-N8-S9-O10 -39°; N8-S9-C12-N13 26°; N14-C15-O16-H38 0°; hydrogen bond N8-H···O22 2.00 Å; hydrogen bond O22-H···N13 1.97 Å	16.2
3	C1-N2-C4-C5 74°; C6-C7-N8-S9 -58°; C7-N8-S9-O10 45°; N8-S9-C12-N13 -47°; N14-C15-O16-H38 -1°; hydrogen bond N8-H···O22 2.13 Å; hydrogen bond O22-H···N13 2.01 Å	23.7
4	C1-N2-C4-C5 -52°; C6-C7-N8-S9 109°; C7-N8-S9-O10 44°; N8-S9-C12-N13 81°; N14-C15-O16-H38 1°; hydrogen bond O19-H···O11 2.11 Å; hydrogen bond O22-H···O10 2.06 Å	29.3
5	C1-N2-C4-C5 64°; C6-C7-N8-S9 148°; C7-N8-S9-O10 177°; N8-S9-C12-N13 -9°; N14-C15-O16-H38 149°; hydrogen bond O16-H···O19 2.22 Å	39.3

CN(C)[C@H]1CC[C@@H](O)O[C@H]1O:

conformer	shape	relative energy (kJ/mol)
1	C1-N2-C4-C5 171°; C6-C7-O8-H24 91°; O9-C10-O11-H26 153°; N2 on C4 equatorial; O8 on C7 axial; O11 on C10 axial; hydrogen bond O8-H···O11 1.94 Å; hydrogen bond O11-H···N2 2.07 Å	0.0
2	C1-N2-C4-C5 80°; C6-C7-O8-H24 172°; O9-C10-O11-H26 94°; N2 on C4 axial; O8 on C7 equatorial; O11 on C10 equatorial; hydrogen bond O11-H···N2 2.02 Å	7.9
3	C1-N2-C4-C5 -56°; C6-C7-O8-H24 -178°; O9-C10-O11-H26 56°; N2 on C4 equatorial; O8 on C7 axial; O11 on C10 axial; hydrogen bond O11-H···O8 2.09 Å	9.8
4	C1-N2-C4-C5 -54°; C6-C7-O8-H24 69°; O9-C10-O11-H26 -58°; N2 on C4 equatorial; O8 on C7 axial; O11 on C10 axial; hydrogen bond O8-H···O11 2.11 Å	11.2

CN(C)[C@H]1CC[C@H](OC(F)(F)F)O[C@H]2[C@@H]1CC[C@@H]2Cl:

conformer	shape	relative energy (kJ/mol)
1	C1-N2-C4-C5 -53°; C6-C7-O8-C9 148°; C7-O8-C9-F10 174°	0.0
2	C1-N2-C4-C5 73°; C6-C7-O8-C9 178°; C7-O8-C9-F10 -157°	2.2
3	C1-N2-C4-C5 165°; C6-C7-O8-C9 149°; C7-O8-C9-F10 -65°	7.0
4	C1-N2-C4-C5 -64°; C6-C7-O8-C9 166°; C7-O8-C9-F10 72°	11.6